Heats of reaction (calculated, isolated molecules, 298.15 K, ±3 kJ/mol):

reaction	type	ΔH (kJ/mol)	Gibbs energy of reaction (kJ/mol)
NCc1cc[nH]c(=O)c1 + nitric acid, O[N+](=O)[O-] → NCc1cc[nH]c(=O)c1[N+](=O)[O-] + water, O	nitration of the aromatic ring with nitric acid	-98.4	-92.9
NCc1cc[nH]c(=O)c1 + chlorine, ClCl → NC(Cl)c1cc[nH]c(=O)c1 + hydrogen chloride, Cl	chlorination of a saturated carbon	-138.7	-135.1